Relaxed molecules, computed positions (bohr). Atoms in the order of the SMILES, hydrogens last

**O=C(O)CC(=O)C(=O)CC1CCC1**

Double bonds: O1=C2, C5=O6, C7=O8

Angles: O1–C2–O3 123°, O1–C2–C4 125°, O3–C2–C4 112°, C2–C4–C5 110°, C4–C5–O6 123°, C4–C5–C7 116°, O6–C5–C7 121°, C5–C7–O8 118°, C5–C7–C9 118°, O8–C7–C9 125°, C7–C9–C10 111°, C9–C10–C11 120°, C9–C10–C13 117°, C11–C10–C13 88°, C10–C11–C12 88°, C11–C12–C13 88°, C10–C13–C12 88°

O1: at (-1.990, -0.423, -4.001)
C2: at (-2.445, -2.631, -4.311)
O3: at (-3.932, -3.503, -6.168)
C4: at (-1.385, -4.735, -2.723)
C5: at (-0.084, -3.659, -0.423)
O6: at (2.122, -4.012, 0.050)
C7: at (-1.780, -2.174, 1.398)
O8: at (-4.037, -2.550, 1.294)
C9: at (-0.530, -0.366, 3.181)
C10: at (0.201, 2.067, 1.818)
C11: at (2.517, 2.117, 0.037)
C12: at (3.104, 4.791, 1.045)
C13: at (1.493, 4.155, 3.393)
H14: at (-4.502, -2.046, -7.109)
H15: at (-0.026, -5.811, -3.831)
H16: at (-2.924, -5.980, -2.159)
H17: at (1.164, -1.236, 3.967)
H18: at (-1.868, 0.041, 4.692)
H19: at (-1.443, 2.838, 0.839)
H20: at (2.177, 1.877, -1.974)
H21: at (3.934, 0.757, 0.659)
H22: at (2.203, 6.240, -0.104)
H23: at (5.074, 5.294, 1.342)
H24: at (0.305, 5.624, 4.203)
H25: at (2.650, 3.321, 4.880)

**C=C[C@@H](O/C=C/CCO)[Si](C)(C)C**

Double bonds: C1=C2, C5=C6

Angles: C1–C2–C3 126°, C2–C3–O4 109°, C2–C3–Si10 111°, O4–C3–Si10 109°, C3–O4–C5 119°, O4–C5–C6 130°, C5–C6–C7 121°, C6–C7–C8 112°, C7–C8–O9 112°, C3–Si10–C11 108°, C3–Si10–C12 108°, C3–Si10–C13 110°, C11–Si10–C12 111°, C11–Si10–C13 109°, C12–Si10–C13 111°

C3 [C@@H]: H17, O4, Si10 clockwise seen from C2
C5=C6 E: O4 and C7 on opposite sides

C1: at (-4.473, 5.466, 0.385)
C2: at (-4.217, 3.250, -0.783)
C3: at (-1.961, 1.561, -0.630)
O4: at (0.008, 2.835, 0.734)
C5: at (2.424, 2.558, -0.058)
C6: at (3.346, 1.222, -1.995)
C7: at (6.121, 1.167, -2.564)
C8: at (7.248, -1.443, -2.110)
O9: at (7.054, -2.191, 0.450)
Si10: at (-2.773, -1.500, 1.112)
C11: at (-4.160, -0.622, 4.225)
C12: at (-5.076, -3.308, -0.860)
C13: at (0.158, -3.391, 1.637)
H14: at (-6.191, 6.549, 0.190)
H15: at (-2.971, 6.232, 1.534)
H16: at (-5.756, 2.519, -1.924)
H17: at (-1.342, 1.159, -2.559)
H18: at (3.674, 3.653, 1.136)
H19: at (2.132, 0.094, -3.194)
H20: at (7.111, 2.533, -1.378)
H21: at (6.457, 1.693, -4.532)
H22: at (9.257, -1.442, -2.554)
H23: at (6.325, -2.825, -3.346)
H24: at (5.312, -1.995, 0.929)
H25: at (-4.521, -2.303, 5.361)
H26: at (-2.856, 0.587, 5.270)
H27: at (-5.931, 0.404, 4.005)
H28: at (-6.828, -2.256, -1.128)
H29: at (-5.557, -5.098, 0.043)
H30: at (-4.299, -3.737, -2.721)
H31: at (-0.298, -5.126, 2.656)
H32: at (1.492, -2.324, 2.791)
H33: at (1.088, -3.920, -0.124)

**O=C1NC(=O)[C@@H](C2CC2)[C@H]1c1cccs1**

Double bonds: O1=C2, C4=O5
Aromatic bonds: C11:C12, C11:S15, C12:C13, C13:C14, C14:S15

Angles: O1–C2–N3 125°, O1–C2–C10 128°, N3–C2–C10 106°, C2–N3–C4 115°, N3–C4–O5 125°, N3–C4–C6 107°, O5–C4–C6 128°, C4–C6–C7 111°, C4–C6–C10 103°, C7–C6–C10 113°, C6–C7–C8 122°, C6–C7–C9 122°, C8–C7–C9 60°, C7–C8–C9 60°, C7–C9–C8 60°, C2–C10–C6 104°, C2–C10–C11 114°, C6–C10–C11 117°, C10–C11–C12 129°, C10–C11–S15 120°, C12–C11–S15 111°, C11–C12–C13 113°, C12–C13–C14 113°, C13–C14–S15 111°, C11–S15–C14 92°

C6 [C@@H]: H17, C7, C10 clockwise seen from C4

O1: at (-3.050, 3.867, 3.049)
C2: at (-0.975, 3.141, 2.473)
N3: at (0.971, 2.668, 4.155)
C4: at (3.111, 1.617, 3.083)
O5: at (5.036, 1.169, 4.215)
C6: at (2.519, 1.084, 0.324)
C7: at (2.140, -1.716, -0.134)
C8: at (1.060, -3.429, 1.859)
C9: at (3.788, -3.673, 1.086)
C10: at (0.094, 2.669, -0.164)
C11: at (-1.775, 1.602, -1.984)
C12: at (-3.877, 0.178, -1.516)
C13: at (-5.112, -0.627, -3.763)
C14: at (-3.923, 0.202, -5.896)
S15: at (-1.311, 1.971, -5.181)
H16: at (0.830, 3.036, 6.018)
H17: at (4.096, 1.750, -0.821)
H18: at (1.549, -2.121, -2.047)
H19: at (0.686, -2.648, 3.708)
H20: at (-0.260, -4.862, 1.257)
H21: at (5.195, -3.031, 2.414)
H22: at (4.319, -5.278, -0.054)
H23: at (0.679, 4.542, -0.819)
H24: at (-4.531, -0.249, 0.368)
H25: at (-6.810, -1.755, -3.792)
H26: at (-4.450, -0.109, -7.837)

**CN(C)c1nccc(Cc2ccccc2)n1**

Aromatic bonds: C4:N5, C4:N16, N5:C6, C6:C7, C7:C8, C8:N16, C10:C11, C10:C15, C11:C12, C12:C13, C13:C14, C14:C15

Angles: C1–N2–C3 116°, C1–N2–C4 119°, C3–N2–C4 119°, N2–C4–N5 117°, N2–C4–N16 117°, N5–C4–N16 126°, C4–N5–C6 116°, N5–C6–C7 123°, C6–C7–C8 116°, C7–C8–C9 122°, C7–C8–N16 122°, C9–C8–N16 116°, C8–C9–C10 111°, C9–C10–C11 121°, C9–C10–C15 120°, C11–C10–C15 119°, C10–C11–C12 121°, C11–C12–C13 120°, C12–C13–C14 120°, C13–C14–C15 120°, C10–C15–C14 120°, C4–N16–C8 117°

C1: at (1.192, 1.898, 5.780)
N2: at (3.055, 0.096, 4.903)
C3: at (3.917, -1.754, 6.728)
C4: at (3.187, -0.455, 2.392)
N5: at (4.611, -2.453, 1.716)
C6: at (4.779, -2.882, -0.751)
C7: at (3.565, -1.422, -2.554)
C8: at (2.106, 0.568, -1.650)
C9: at (0.573, 2.209, -3.399)
C10: at (-2.127, 1.295, -3.529)
C11: at (-2.965, -0.142, -5.570)
C12: at (-5.434, -1.042, -5.655)
C13: at (-7.095, -0.511, -3.691)
C14: at (-6.273, 0.921, -1.645)
C15: at (-3.805, 1.815, -1.562)
N16: at (1.909, 1.066, 0.806)
H17: at (-0.708, 1.079, 5.840)
H18: at (1.153, 3.528, 4.540)
H19: at (1.714, 2.495, 7.678)
H20: at (4.237, -0.797, 8.519)
H21: at (5.660, -2.612, 6.085)
H22: at (2.519, -3.253, 7.017)
H23: at (5.932, -4.482, -1.301)
H24: at (3.720, -1.827, -4.547)
H25: at (0.628, 4.139, -2.685)
H26: at (1.406, 2.181, -5.281)
H27: at (-1.677, -0.556, -7.106)
H28: at (-6.057, -2.150, -7.252)
H29: at (-9.015, -1.202, -3.754)
H30: at (-7.556, 1.344, -0.111)
H31: at (-3.155, 2.906, 0.038)

**O=C(Cl)/C=C/[C@@H](O)c1ccc(Cl)cc1**

Double bonds: O1=C2, C4=C5
Aromatic bonds: C8:C9, C8:C14, C9:C10, C10:C11, C11:C13, C13:C14

Angles: O1–C2–Cl3 119°, O1–C2–C4 125°, Cl3–C2–C4 116°, C2–C4–C5 125°, C4–C5–C6 124°, C5–C6–O7 109°, C5–C6–C8 110°, O7–C6–C8 112°, C6–C8–C9 121°, C6–C8–C14 120°, C9–C8–C14 119°, C8–C9–C10 121°, C9–C10–C11 119°, C10–C11–Cl12 119°, C10–C11–C13 121°, Cl12–C11–C13 119°, C11–C13–C14 119°, C8–C14–C13 121°

C6 [C@@H]: H17, O7, C8 clockwise seen from C5
C4=C5 E: C2 and C6 on opposite sides

O1: at (-1.253, -2.243, -9.058)
C2: at (-0.225, -1.082, -7.431)
Cl3: at (3.036, -0.256, -7.788)
C4: at (-1.430, -0.236, -5.080)
C5: at (-0.268, 1.060, -3.255)
C6: at (-1.534, 1.867, -0.861)
O7: at (-4.112, 1.159, -0.983)
C8: at (-0.210, 0.715, 1.397)
C9: at (1.133, 2.216, 3.084)
C10: at (2.351, 1.151, 5.158)
C11: at (2.196, -1.437, 5.528)
Cl12: at (3.686, -2.783, 8.107)
C13: at (0.857, -2.974, 3.867)
C14: at (-0.332, -1.889, 1.801)
H15: at (-3.399, -0.748, -4.924)
H16: at (1.705, 1.569, -3.436)
H17: at (-1.358, 3.929, -0.723)
H18: at (-4.858, 1.483, 0.638)
H19: at (1.232, 4.238, 2.790)
H20: at (3.392, 2.312, 6.476)
H21: at (0.764, -4.986, 4.201)
H22: at (-1.374, -3.063, 0.490)

**COC(=O)[C@@H](Cl)Cc1cccs1**

Double bond: C3=O4
Aromatic bonds: C8:C9, C8:S12, C9:C10, C10:C11, C11:S12

Angles: C1–O2–C3 114°, O2–C3–O4 125°, O2–C3–C5 111°, O4–C3–C5 124°, C3–C5–Cl6 106°, C3–C5–C7 112°, Cl6–C5–C7 110°, C5–C7–C8 112°, C7–C8–C9 127°, C7–C8–S12 123°, C9–C8–S12 111°, C8–C9–C10 113°, C9–C10–C11 112°, C10–C11–S12 112°, C8–S12–C11 92°

C5 [C@@H]: H16, Cl6, C7 clockwise seen from C3

C1: at (3.835, 4.659, -2.609)
O2: at (1.659, 3.086, -2.986)
C3: at (2.044, 0.650, -2.471)
O4: at (4.001, -0.220, -1.711)
C5: at (-0.310, -0.903, -2.983)
Cl6: at (0.026, -2.134, -6.118)
C7: at (-0.600, -3.057, -1.102)
C8: at (-1.303, -2.105, 1.471)
C9: at (-3.672, -2.047, 2.509)
C10: at (-3.723, -0.975, 4.971)
C11: at (-1.380, -0.237, 5.759)
S12: at (0.879, -0.833, 3.525)
H13: at (4.445, 4.558, -0.652)
H14: at (3.232, 6.555, -3.092)
H15: at (5.366, 4.044, -3.833)
H16: at (-1.962, 0.314, -3.007)
H17: at (-2.095, -4.304, -1.774)
H18: at (1.159, -4.126, -1.063)
H19: at (-5.317, -2.769, 1.538)
H20: at (-5.408, -0.775, 6.101)
H21: at (-0.863, 0.617, 7.531)

**C[C@@H](S)C=O**

Double bond: C4=O5

Angles: C1–C2–S3 114°, C1–C2–C4 113°, S3–C2–C4 107°, C2–C4–O5 124°

C2 [C@@H]: H9, S3, C4 clockwise seen from C1

C1: at (-0.145, -2.218, -0.869)
C2: at (-0.813, 0.512, -0.339)
S3: at (-2.463, 0.987, 2.646)
C4: at (1.451, 2.249, -0.301)
O5: at (3.605, 1.510, -0.372)
H6: at (0.789, -2.377, -2.696)
H7: at (-1.840, -3.377, -0.867)
H8: at (1.152, -2.927, 0.561)
H9: at (-2.149, 1.250, -1.729)
H10: at (-0.591, 0.113, 4.108)
H11: at (1.001, 4.278, -0.139)

**O/N=C(\CCF)B(O)O**

Double bond: N2=C3

Angles: O1–N2–C3 113°, N2–C3–C4 124°, N2–C3–B7 113°, C4–C3–B7 123°, C3–C4–C5 110°, C4–C5–F6 109°, C3–B7–O8 122°, C3–B7–O9 118°, O8–B7–O9 121°

N2=C3 Z: O1 and C4 on the same side

O1: at (-1.058, 4.168, 1.414)
N2: at (1.112, 2.696, 1.115)
C3: at (0.720, 0.705, -0.217)
C4: at (-1.800, 0.011, -1.322)
C5: at (-3.415, -1.290, 0.656)
F6: at (-5.708, -1.979, -0.411)
B7: at (3.152, -0.983, -0.511)
O8: at (5.398, -0.299, 0.520)
O9: at (2.931, -3.174, -1.828)
H10: at (-0.456, 5.566, 2.400)
H11: at (-2.779, 1.695, -1.982)
H12: at (-1.519, -1.278, -2.900)
H13: at (-2.508, -3.007, 1.341)
H14: at (-3.805, -0.033, 2.235)
H15: at (5.234, 1.286, 1.394)
H16: at (4.496, -4.084, -1.908)